Distorted molecules, calculated positions (Å) and forces (kcal/mol/Å, ±0.2). Atoms in the order of the SMILES, hydrogens last

**O=C(O)C/C(O)=C/c1ccccc1**

Energy above the relaxed shape: 36.5 kcal/mol

atom x y z Fx Fy Fz
O1 3.200 2.546 0.473 -66.1 31.6 11.4
C2 2.077 3.100 0.570 28.4 -21.7 -27.9
O3 1.856 4.190 1.319 -114.3 -43.8 -60.6
C4 0.873 2.720 -0.251 52.1 -100.8 3.3
C5 0.701 1.102 -0.305 -39.2 69.9 17.2
O6 1.771 0.427 -0.626 23.6 -25.4 -11.3
C7 -0.502 0.566 -0.051 -23.1 22.2 4.5
C8 -0.891 -0.825 -0.041 97.6 -54.6 -44.1
C9 -2.119 -1.211 0.259 -108.0 -30.8 17.9
C10 -2.610 -2.607 0.238 66.4 61.6 -2.4
C11 -1.675 -3.565 -0.106 -76.8 -41.6 13.9
C12 -0.401 -3.214 -0.474 27.2 -48.8 -14.5
C13 0.025 -1.953 -0.479 28.0 96.6 5.3
H14 2.657 4.310 1.638 139.2 39.5 71.0
H15 -0.005 3.092 0.086 -56.9 33.1 27.0
H16 1.053 3.011 -1.245 7.0 13.4 -29.7
H17 2.504 0.998 -0.414 25.1 5.7 1.8
H18 -1.357 1.258 0.156 24.1 -11.3 -3.4
H19 -2.871 -0.408 0.464 13.9 -19.1 1.4
H20 -3.594 -2.771 0.577 -20.5 -11.2 1.5
H21 -2.054 -4.635 -0.118 20.7 30.7 -0.7
H22 0.289 -4.012 -0.788 -7.8 10.5 3.6
H23 1.087 -1.720 -0.825 -40.7 -5.7 14.9

**C#CC=C=Cc1ccc(OC)cc1**

Energy above the relaxed shape: 102.2 kcal/mol

atom x y z Fx Fy Fz
C1 4.968 2.349 -1.510 -37.9 -3.3 -5.0
C2 3.781 2.323 -1.787 10.2 8.8 -1.2
C3 2.356 2.328 -2.160 164.0 223.3 -19.3
C4 1.730 1.325 -2.079 -211.0 -277.9 29.8
C5 0.851 0.247 -1.950 51.6 15.8 -102.3
C6 0.037 -0.119 -0.870 8.1 84.7 118.2
C7 0.035 0.746 0.403 50.0 0.9 -116.8
C8 -0.632 0.390 1.462 -76.0 44.4 85.0
C9 -1.642 -0.690 1.293 77.7 141.5 198.2
O10 -2.162 -0.961 2.473 -56.3 -34.9 62.7
C11 -3.096 -2.152 2.651 46.1 75.1 -73.7
C12 -1.498 -1.441 0.328 -103.4 -174.9 -59.4
C13 -0.759 -1.168 -0.711 52.0 29.8 -63.6
H14 5.959 2.286 -1.163 10.4 1.3 0.8
H15 1.981 3.312 -2.543 3.5 -20.9 8.4
H16 0.699 -0.493 -2.898 17.4 45.0 48.6
H17 0.575 1.674 0.263 7.1 -1.5 15.2
H18 -0.658 1.161 2.445 -1.5 -58.5 -62.1
H19 -2.559 -3.040 2.514 16.5 -29.8 5.6
H20 -3.725 -1.965 1.814 -27.4 -14.2 -10.8
H21 -3.592 -1.998 3.535 -18.0 3.9 48.6
H22 -2.160 -2.351 0.384 22.5 16.3 -16.7
H23 -0.857 -1.757 -1.487 -5.7 -74.9 -90.1

**C=CC/C=C\N[C@@H](C=C)c1ccc(Cl)cc1**

Energy above the relaxed shape: 34.3 kcal/mol

atom x y z Fx Fy Fz
C1 -1.920 1.898 1.934 -0.1 -0.1 -0.7
C2 -2.730 0.992 1.385 0.4 0.0 0.2
C3 -3.339 1.112 0.017 -1.0 0.4 0.0
C4 -2.908 -0.006 -0.896 -0.3 -0.7 -0.2
C5 -1.665 -0.110 -1.387 -1.2 -0.8 -0.4
N6 -0.641 0.801 -1.170 1.2 0.3 0.9
C7 0.726 0.360 -1.393 -0.7 1.3 -1.2
C8 1.610 1.581 -1.332 0.4 -0.6 0.5
C9 2.636 1.758 -0.503 -0.2 -0.3 -0.1
C10 1.194 -0.759 -0.483 0.2 -0.6 1.0
C11 2.225 -1.599 -0.902 -4.1 3.1 2.0
C12 2.704 -2.612 -0.082 12.7 -22.4 14.0
C13 2.137 -2.786 1.174 10.9 -22.8 18.4
Cl14 2.897 -4.429 2.514 -28.8 62.1 -50.7
C15 1.106 -1.969 1.610 6.5 -19.9 20.6
C16 0.638 -0.958 0.777 3.1 0.5 -6.1
H17 -1.677 2.819 1.416 -0.2 -0.1 0.1
H18 -1.492 1.755 2.915 0.1 0.0 0.4
H19 -2.955 0.080 1.928 0.0 0.0 0.1
H20 -3.062 2.081 -0.410 0.1 0.0 -0.1
H21 -4.427 1.105 0.105 0.9 -0.1 0.0
H22 -3.627 -0.761 -1.179 0.5 0.4 0.1
H23 -1.405 -0.926 -2.050 0.1 -0.2 -0.1
H24 -0.747 1.352 -0.330 0.0 0.2 -0.2
H25 0.763 -0.018 -2.422 0.0 -0.1 0.5
H26 1.328 2.366 -2.024 -0.2 -0.2 0.0
H27 2.937 0.996 0.203 0.1 0.3 -0.1
H28 3.203 2.677 -0.521 0.1 -0.1 0.2
H29 2.664 -1.458 -1.881 0.8 -1.1 0.5
H30 3.502 -3.264 -0.408 -0.3 0.9 -1.0
H31 0.671 -2.127 2.587 -0.7 1.0 -0.3
H32 -0.174 -0.330 1.114 -0.4 -0.6 1.5

**C#CCC(=O)[C@@H](O)C#C**

Energy above the relaxed shape: 42.5 kcal/mol

atom x y z Fx Fy Fz
C1 -2.065 -1.865 0.026 -63.5 -12.9 4.9
C2 -0.940 -1.647 -0.202 120.8 28.8 -11.9
C3 0.519 -1.352 -0.302 0.0 -33.5 40.0
C4 1.012 -0.245 0.633 -132.4 46.6 -56.5
O5 1.990 -0.268 1.235 101.4 -4.1 59.2
C6 0.078 1.121 0.729 -33.5 -120.5 -123.4
O7 0.612 2.008 1.486 99.2 35.4 71.9
C8 -0.061 1.486 -0.826 25.0 -123.7 352.8
C9 -0.122 1.952 -1.825 -21.8 129.0 -296.3
H10 -3.074 -2.066 0.012 -32.1 -6.3 6.1
H11 0.814 -1.084 -1.293 2.3 1.3 -15.7
H12 1.110 -2.248 0.056 -15.6 17.6 -17.1
H13 -0.920 0.696 1.000 12.6 18.3 4.7
H14 1.570 1.636 1.764 -64.5 24.6 -18.9
H15 -0.234 2.371 -2.794 1.8 -0.5 0.4

**C=CC[C@@H]1CCC=C1COC**

Energy above the relaxed shape: 42.5 kcal/mol

atom x y z Fx Fy Fz
C1 -2.734 -1.044 -2.401 40.8 63.9 30.6
C2 -1.554 -1.298 -1.770 -41.7 -22.6 -25.5
C3 -0.674 -0.295 -1.179 72.5 17.5 -18.0
C4 -0.396 -0.493 0.339 -40.4 -16.7 -33.5
C5 -1.720 -0.261 1.160 -45.9 -13.0 -96.1
C6 -1.280 0.295 2.412 -50.6 71.5 105.0
C7 -0.028 1.061 2.135 18.8 -40.3 -68.9
C8 0.407 0.588 0.881 64.0 59.8 90.7
C9 1.770 1.041 0.332 -33.3 -8.7 -25.9
O10 2.525 -0.101 0.020 -74.3 -30.1 40.8
C11 3.652 0.156 -0.598 52.5 8.9 -57.5
H12 -3.365 -1.745 -2.832 -18.7 -34.0 -13.0
H13 -3.096 0.021 -2.480 11.8 -27.3 1.6
H14 -1.262 -2.345 -1.677 1.9 3.9 -0.2
H15 0.405 -0.266 -1.713 -50.3 -12.0 22.2
H16 -1.036 0.707 -1.423 -6.3 1.4 11.2
H17 0.057 -1.537 0.447 -10.6 31.4 5.0
H18 -2.435 0.490 0.482 45.0 -37.6 42.6
H19 -2.321 -1.182 1.229 5.6 7.8 3.4
H20 -1.153 -0.457 3.213 4.9 2.9 -8.9
H21 -2.119 1.025 2.903 40.0 -36.7 -24.9
H22 0.527 1.722 2.815 -10.6 -6.9 -11.8
H23 2.374 1.666 0.989 -9.5 6.5 6.6
H24 1.541 1.595 -0.615 11.4 -2.4 10.5
H25 4.178 -0.755 -0.840 5.0 -4.4 3.9
H26 4.266 0.860 -0.129 34.0 17.0 41.9
H27 3.539 0.719 -1.505 -15.9 -0.1 -31.7

**CC(=O)C[C@@H](N)Cc1ccc(N)cc1**

Energy above the relaxed shape: 13.5 kcal/mol

atom x y z Fx Fy Fz
C1 -2.103 2.444 -3.890 -29.7 28.7 -42.0
C2 -1.067 1.863 -3.062 -5.5 -46.1 48.3
O3 0.104 1.992 -3.267 30.7 9.1 -9.3
C4 -1.560 0.981 -1.858 -8.6 41.4 2.8
C5 -0.448 0.536 -0.898 -25.6 6.3 -29.3
N6 0.129 1.712 -0.313 21.4 16.2 2.6
C7 -1.041 -0.374 0.163 -26.1 22.7 -7.4
C8 -0.024 -0.880 1.062 41.0 -25.6 38.0
C9 0.163 -0.370 2.353 -6.6 -9.5 -14.0
C10 1.136 -0.870 3.183 33.6 -18.1 20.3
C11 2.043 -1.907 2.783 -51.6 57.2 0.8
N12 3.044 -2.305 3.624 16.0 -15.9 -18.6
C13 1.854 -2.355 1.485 69.7 -68.6 22.3
C14 0.874 -1.913 0.698 -61.8 32.0 -72.9
H15 -1.701 2.911 -4.810 0.3 -3.4 15.1
H16 -2.846 1.723 -4.230 1.1 -5.7 6.1
H17 -2.667 3.199 -3.334 2.9 -1.1 0.5
H18 -2.084 0.126 -2.283 -4.8 -0.9 1.0
H19 -2.289 1.650 -1.284 15.7 -24.5 -15.1
H20 0.254 -0.018 -1.510 9.7 -9.1 -1.3
H21 0.688 2.212 -1.023 -11.0 -10.0 12.7
H22 0.781 1.417 0.410 -0.4 4.3 -0.9
H23 -1.787 0.221 0.746 8.9 -10.9 -11.6
H24 -1.547 -1.194 -0.341 -4.5 -1.5 -0.7
H25 -0.496 0.383 2.733 -6.0 8.9 1.5
H26 1.239 -0.457 4.194 -1.0 -3.3 -8.3
H27 2.843 -2.177 4.583 -1.6 -0.8 18.7
H28 3.384 -3.224 3.391 4.0 -0.1 7.7
H29 2.516 -3.215 1.158 -18.3 26.5 3.3
H30 0.742 -2.286 -0.358 8.0 2.0 29.7

**CC(C)(C)/C=C\[C@@H](C=O)c1ccccc1**

Energy above the relaxed shape: 26.0 kcal/mol

atom x y z Fx Fy Fz
C1 -0.937 0.630 -1.767 -8.4 -7.1 -16.5
C2 -1.798 1.001 -0.562 6.0 -28.2 -45.4
C3 -2.527 -0.252 -0.061 0.6 -0.5 1.7
C4 -2.836 2.034 -1.011 5.3 3.9 6.0
C5 -0.912 1.490 0.466 -176.6 88.3 95.2
C6 0.246 1.567 0.960 113.6 -17.2 5.9
C7 1.410 0.917 0.268 18.7 -1.0 4.5
C8 2.734 1.448 0.803 1.1 -3.2 -3.0
O9 2.852 2.257 1.687 -1.0 1.0 1.2
C10 1.476 -0.596 0.390 0.6 1.4 0.0
C11 0.947 -1.255 1.498 -0.6 0.3 0.5
C12 1.058 -2.636 1.616 0.1 0.3 -0.3
C13 1.701 -3.374 0.629 0.0 -0.3 0.2
C14 2.238 -2.724 -0.477 -0.2 -0.1 0.1
C15 2.126 -1.343 -0.592 0.3 -1.0 -0.4
H16 -0.374 1.491 -2.130 -0.5 0.0 0.7
H17 -1.584 0.291 -2.576 1.7 -0.9 -2.8
H18 -0.245 -0.179 -1.541 -0.2 -0.1 0.6
H19 -1.813 -1.018 0.242 -0.1 -0.2 -0.1
H20 -3.158 -0.661 -0.853 0.8 1.1 0.2
H21 -3.162 -0.017 0.793 0.5 0.7 0.3
H22 -3.489 2.314 -0.184 0.6 -0.1 0.9
H23 -2.350 2.937 -1.381 -0.2 0.0 0.1
H24 -3.456 1.626 -1.810 1.6 -1.5 0.4
H25 -1.700 2.112 1.300 43.2 -36.4 -48.4
H26 0.511 2.074 1.880 -8.3 0.2 -2.4
H27 1.421 1.156 -0.799 0.1 0.2 0.6
H28 3.624 1.006 0.319 0.9 0.3 0.1
H29 0.434 -0.686 2.262 0.3 -0.3 -0.1
H30 0.638 -3.134 2.478 -0.1 -0.2 0.2
H31 1.781 -4.448 0.720 0.1 0.0 -0.2
H32 2.736 -3.291 -1.251 0.0 0.2 0.1
H33 2.535 -0.843 -1.462 -0.1 0.2 0.0